**Calculated geometry and vibrations of CO[C@H]1C[C@@H](c2ccccc2)OC1=O, C11H12O3 (isolated molecules, Å, at the energy minimum)**

Harmonic vibrations (cm^-1): 22, 47, 74, 106, 138, 184, 224, 262, 269, 300, 335, 408, 439, 489, 542, 610, 622, 625, 657, 710, 742, 772, 821, 847, 860, 932, 961, 990, 1000, 1009, 1019, 1042, 1050, 1066, 1103, 1113, 1167, 1175, 1187, 1198, 1201, 1204, 1241, 1254, 1289, 1319, 1326, 1352, 1359, 1396, 1407, 1480, 1491, 1497, 1499, 1526, 1536, 1637, 1658, 1850, 2974, 3013, 3044, 3072, 3106, 3143, 3157, 3172, 3184, 3193, 3202, 3210
Zero-point energy: 133.1 kcal/mol
Entropy at 298.15 K (vibrations below 60 cm^-1 counted as 60): 460.6 J/(mol K)
Rotational constants (GHz): 1.919, 0.342, 0.327

26
C11H12O3
O -0.906 3.072 0.071
C 0.687 -2.442 1.081
H -1.510 -3.507 -1.904
C 0.796 -0.087 0.251
H 1.691 -0.048 0.877
H 0.964 2.637 0.819
C 0.222 -3.750 0.995
O 0.956 2.419 -2.105
C 0.350 -1.510 0.104
C -0.901 -3.208 -1.063
H -1.414 5.002 -0.223
H -1.244 0.603 0.361
C -0.504 4.411 -0.185
O 1.149 0.459 -1.041
C -0.274 0.863 0.785
H -0.688 -1.183 -1.745
C 0.791 1.763 -1.120
H 0.132 4.778 0.625
H 0.487 -4.467 1.759
H 0.028 4.488 -1.131
C 0.165 2.191 0.210
C -0.445 -1.900 -0.973
C -0.574 -4.134 -0.077
H -0.343 0.847 1.869
H 1.317 -2.145 1.909
H -0.932 -5.151 -0.149